**Computed enthalpies of homolysis of C#Cc1coc(F)n1 (isolated molecules, 298.15 K, from a machine-learned potential, ±1.9 kJ/mol)**

bond: radicals formed; enthalpy of homolysis (kJ/mol)
- C-H: C#Cc1[c]oc(F)n1 + [H]; 514.6
- C-F: C#Cc1co[c]n1 + [F]; 548.8
- C-H: [C]#Cc1coc(F)n1 + [H]; 549.5
- C-C: [C]#C + Fc1n[c]co1; 606.9